Calculated conformers (isolated molecules, atoms numbered as in the SMILES, hydrogens last, ±0.4 kJ/mol):

N#CCCOC(=N)CC(=O)O:

conformer: shape | energy above the lowest (kJ/mol)
- 1: C2-C3-C4-O5 -63°; C3-C4-O5-C6 177°; C4-O5-C6-N7 2°; O5-C6-C8-C9 -178°; C6-C8-C9-O10 -3°; hydrogen bond N7-H···O10 2.06 Å | 0.0
- 2: C2-C3-C4-O5 180°; C3-C4-O5-C6 180°; C4-O5-C6-N7 0°; O5-C6-C8-C9 180°; C6-C8-C9-O10 0°; hydrogen bond N7-H···O10 2.06 Å | 1.6
- 3: C2-C3-C4-O5 -63°; C3-C4-O5-C6 -177°; C4-O5-C6-N7 -3°; O5-C6-C8-C9 -74°; C6-C8-C9-O10 -9° | 5.1
- 4: C2-C3-C4-O5 -175°; C3-C4-O5-C6 -82°; C4-O5-C6-N7 7°; O5-C6-C8-C9 74°; C6-C8-C9-O10 13° | 6.0
- 5: C2-C3-C4-O5 62°; C3-C4-O5-C6 180°; C4-O5-C6-N7 -7°; O5-C6-C8-C9 -77°; C6-C8-C9-O10 -17° | 8.0

19
N#CCCOC(=N)CC(=O)O conformer 1, 0.0 kJ/mol
N -2.796 -2.404 1.752
C -2.652 -2.067 0.656
C -2.449 -1.649 -0.732
C -0.997 -1.322 -1.019
O -0.658 -0.213 -0.194
C 0.633 0.188 -0.272
N 1.446 -0.365 -1.062
C 0.826 1.317 0.705
C 2.192 1.940 0.752
O 3.168 1.613 0.128
O 2.203 2.963 1.624
H -3.076 -0.781 -0.929
H -2.773 -2.454 -1.389
H -0.342 -2.162 -0.794
H -0.864 -1.060 -2.067
H 2.359 0.071 -0.972
H 0.100 2.102 0.492
H 0.580 0.962 1.707
H 3.100 3.321 1.616

19
N#CCCOC(=N)CC(=O)O conformer 2, 1.6 kJ/mol
N -0.844 1.727 -4.839
C -1.082 1.448 -3.744
C -1.354 1.086 -2.354
C -0.104 0.543 -1.684
O -0.493 0.238 -0.346
C 0.492 -0.268 0.435
N 1.657 -0.449 -0.011
C -0.086 -0.526 1.801
C 0.847 -1.100 2.831
O 2.008 -1.382 2.690
O 0.197 -1.274 3.995
H -2.145 0.339 -2.331
H -1.710 1.967 -1.822
H 0.262 -0.355 -2.180
H 0.702 1.275 -1.680
H 2.248 -0.834 0.719
H -0.495 0.405 2.197
H -0.940 -1.198 1.707
H 0.840 -1.641 4.615

19
N#CCCOC(=N)CC(=O)O conformer 3, 5.1 kJ/mol
N -2.738 2.685 -1.165
C -2.029 2.527 -0.266
C -1.121 2.328 0.864
C 0.202 1.724 0.433
O -0.095 0.433 -0.090
C 0.969 -0.293 -0.476
N 2.142 0.180 -0.427
C 0.523 -1.650 -0.933
C 0.122 -2.522 0.232
O 0.290 -2.268 1.392
O -0.442 -3.665 -0.203
H -1.604 1.678 1.591
H -0.940 3.291 1.339
H 0.694 2.325 -0.330
H 0.874 1.627 1.284
H 2.815 -0.505 -0.750
H -0.330 -1.559 -1.605
H 1.320 -2.155 -1.476
H -0.654 -4.183 0.584

19
N#CCCOC(=N)CC(=O)O conformer 4, 6.0 kJ/mol
N -3.654 -2.241 -2.439
C -2.686 -2.063 -1.833
C -1.457 -1.799 -1.087
C -1.049 -0.337 -1.237
O 0.212 -0.105 -0.614
C 0.193 0.087 0.719
N -0.863 -0.063 1.400
C 1.560 0.482 1.195
C 1.882 1.910 0.821
O 1.098 2.722 0.416
O 3.185 2.175 1.031
H -0.668 -2.446 -1.469
H -1.621 -2.026 -0.036
H -0.901 -0.085 -2.283
H -1.801 0.315 -0.798
H -0.693 0.147 2.376
H 1.631 0.395 2.278
H 2.315 -0.170 0.759
H 3.316 3.104 0.803

N#CCCOC(=N)CC(F)F:

- 1: C2-C3-C4-O5 52°; C3-C4-O5-C6 75°; C4-O5-C6-N7 7°; O5-C6-C8-C9 74°; C6-C8-C9-F10 65° | 0.0
- 2: C2-C3-C4-O5 56°; C3-C4-O5-C6 78°; C4-O5-C6-N7 0°; O5-C6-C8-C9 -58°; C6-C8-C9-F10 -179° | 1.6
- 3: C2-C3-C4-O5 -59°; C3-C4-O5-C6 177°; C4-O5-C6-N7 5°; O5-C6-C8-C9 66°; C6-C8-C9-F10 -177° | 2.8
- 4: C2-C3-C4-O5 175°; C3-C4-O5-C6 80°; C4-O5-C6-N7 0°; O5-C6-C8-C9 56°; C6-C8-C9-F10 177° | 2.9
- 5: C2-C3-C4-O5 -174°; C3-C4-O5-C6 -80°; C4-O5-C6-N7 4°; O5-C6-C8-C9 59°; C6-C8-C9-F10 -180° | 3.7

19
N#CCCOC(=N)CC(F)F conformer 1, 0.0 kJ/mol
N -1.615 2.643 -0.457
C -0.795 2.335 0.297
C 0.230 1.885 1.238
C -0.170 0.565 1.887
O -0.526 -0.398 0.897
C 0.490 -0.958 0.207
N 1.699 -0.739 0.514
C -0.060 -1.771 -0.928
C -0.571 -0.867 -2.027
F 0.469 -0.169 -2.556
F -1.090 -1.628 -3.022
H 1.170 1.763 0.704
H 0.370 2.643 2.008
H 0.652 0.192 2.493
H -1.064 0.685 2.491
H 2.317 -1.233 -0.120
H -0.891 -2.379 -0.576
H 0.709 -2.415 -1.349
H -1.326 -0.153 -1.702

19
N#CCCOC(=N)CC(F)F conformer 2, 1.6 kJ/mol
N 1.518 2.773 2.052
C 0.474 2.489 1.646
C -0.838 2.119 1.117
C -0.745 1.582 -0.305
O 0.147 0.472 -0.388
C -0.325 -0.714 0.052
N -1.496 -0.828 0.518
C 0.731 -1.771 -0.098
C 1.197 -1.906 -1.527
F 2.126 -2.892 -1.600
F 0.154 -2.277 -2.315
H -1.286 1.367 1.762
H -1.481 2.999 1.126
H -1.735 1.284 -0.642
H -0.324 2.328 -0.973
H -1.683 -1.791 0.773
H 0.350 -2.736 0.230
H 1.592 -1.502 0.512
H 1.625 -0.996 -1.939

19
N#CCCOC(=N)CC(F)F conformer 3, 2.8 kJ/mol
N -1.875 -2.763 -0.929
C -2.185 -1.650 -0.885
C -2.548 -0.234 -0.822
C -1.330 0.661 -0.945
O -0.470 0.315 0.138
C 0.718 0.956 0.169
N 0.988 1.869 -0.664
C 1.564 0.399 1.277
C 1.946 -1.038 1.009
F 2.656 -1.511 2.065
F 2.756 -1.097 -0.079
H -3.246 -0.012 -1.627
H -3.055 -0.048 0.124
H -0.807 0.509 -1.887
H -1.613 1.709 -0.874
H 1.924 2.225 -0.506
H 2.477 0.979 1.389
H 1.003 0.429 2.209
H 1.098 -1.697 0.837

19
N#CCCOC(=N)CC(F)F conformer 4, 2.9 kJ/mol
N -3.440 -3.208 -0.310
C -2.473 -2.589 -0.183
C -1.279 -1.766 -0.007
C -1.671 -0.312 0.231
O -0.514 0.471 0.525
C 0.238 0.851 -0.531
N -0.068 0.521 -1.713
C 1.405 1.671 -0.061
C 2.239 0.927 0.953
F 3.311 1.686 1.292
F 2.716 -0.219 0.399
H -0.713 -2.142 0.844
H -0.659 -1.839 -0.899
H -2.179 0.093 -0.640
H -2.305 -0.224 1.109
H 0.605 0.894 -2.373
H 2.044 1.934 -0.902
H 1.041 2.585 0.408
H 1.701 0.665 1.860

N#CCCOC(=N)CCO:

- 1: C2-C3-C4-O5 -42°; C3-C4-O5-C6 -71°; C4-O5-C6-N7 -4°; O5-C6-C8-C9 -77°; C6-C8-C9-O10 77°; hydrogen bond O10-H···N1 2.21 Å | 0.0
- 2: C2-C3-C4-O5 57°; C3-C4-O5-C6 -177°; C4-O5-C6-N7 -3°; O5-C6-C8-C9 -61°; C6-C8-C9-O10 78° | 3.2
- 3: C2-C3-C4-O5 -62°; C3-C4-O5-C6 177°; C4-O5-C6-N7 2°; O5-C6-C8-C9 83°; C6-C8-C9-O10 65° | 3.8
- 4: C2-C3-C4-O5 -174°; C3-C4-O5-C6 -80°; C4-O5-C6-N7 2°; O5-C6-C8-C9 84°; C6-C8-C9-O10 64° | 4.3
- 5: C2-C3-C4-O5 176°; C3-C4-O5-C6 81°; C4-O5-C6-N7 -2°; O5-C6-C8-C9 56°; C6-C8-C9-O10 -75° | 4.5

N#CCOC(=N)CB(O)O:

- 1: C2-C3-O4-C5 78°; C3-O4-C5-N6 0°; O4-C5-C7-B8 61°; C5-C7-B8-O9 148°; C7-B8-O9-H16 178° | 0.0
- 2: C2-C3-O4-C5 72°; C3-O4-C5-N6 8°; O4-C5-C7-B8 80°; C5-C7-B8-O9 7°; C7-B8-O9-H16 -2° | 1.2
- 3: C2-C3-O4-C5 77°; C3-O4-C5-N6 5°; O4-C5-C7-B8 76°; C5-C7-B8-O9 -171°; C7-B8-O9-H16 -179° | 19.3
- 4: C2-C3-O4-C5 78°; C3-O4-C5-N6 3°; O4-C5-C7-B8 69°; C5-C7-B8-O9 33°; C7-B8-O9-H16 -178° | 19.3

17
N#CCOC(=N)CB(O)O conformer 1, 0.0 kJ/mol
N 3.157 -1.069 -1.346
C 2.656 -0.128 -0.900
C 2.020 1.094 -0.390
O 0.613 0.937 -0.267
C 0.196 0.236 0.837
N 1.059 -0.214 1.641
C -1.292 0.126 0.851
B -1.915 -0.632 -0.399
O -3.051 -1.345 -0.186
O -1.392 -0.568 -1.650
H 2.461 1.352 0.570
H 2.167 1.897 -1.106
H 0.613 -0.705 2.407
H -1.616 -0.345 1.776
H -1.704 1.140 0.839
H -3.379 -1.742 -0.996
H -0.593 -0.035 -1.679

17
N#CCOC(=N)CB(O)O conformer 2, 1.2 kJ/mol
N -1.283 -2.335 1.745
C -0.715 -2.370 0.739
C -0.034 -2.322 -0.564
O 0.013 -0.981 -1.024
C 0.873 -0.171 -0.341
N 1.664 -0.677 0.508
C 0.621 1.255 -0.680
B -0.614 1.860 0.120
O -1.296 1.225 1.107
O -0.986 3.124 -0.215
H -0.613 -2.873 -1.299
H 0.964 -2.742 -0.464
H 2.232 0.043 0.940
H 1.506 1.852 -0.460
H 0.419 1.355 -1.747
H -1.024 0.330 1.321
H -1.727 3.428 0.315

17
N#CCOC(=N)CB(O)O conformer 3, 19.3 kJ/mol
N -1.388 -1.553 -2.826
C -1.503 -1.624 -1.678
C -1.646 -1.783 -0.223
O -0.608 -1.124 0.480
C -0.737 0.229 0.570
N -1.776 0.795 0.120
C 0.479 0.818 1.201
B 1.718 0.879 0.218
O 2.917 1.235 0.763
O 1.507 0.598 -1.094
H -1.552 -2.836 0.025
H -2.621 -1.406 0.078
H -1.723 1.796 0.261
H 0.758 0.229 2.075
H 0.257 1.826 1.554
H 3.649 1.284 0.148
H 2.270 0.636 -1.671

17
N#CCOC(=N)CB(O)O conformer 4, 19.3 kJ/mol
N 2.535 2.421 -0.275
C 2.405 1.289 -0.465
C 2.291 -0.163 -0.668
O 1.090 -0.675 -0.119
C -0.032 -0.454 -0.862
N 0.061 0.115 -1.988
C -1.229 -0.945 -0.118
B -1.531 -0.067 1.164
O -1.230 1.257 1.101
O -2.099 -0.693 2.234
H 3.097 -0.657 -0.133
H 2.353 -0.376 -1.733
H -0.852 0.207 -2.416
H -1.068 -1.978 0.187
H -2.097 -0.926 -0.778
H -1.395 1.771 1.892
H -2.301 -0.126 2.979

N#CCOC(=N)C[C@@H]1CO1:

- 1: C2-C3-O4-C5 -179°; C3-O4-C5-N6 -2°; O4-C5-C7-C8 159°; C5-C7-C8-C9 141° | 0.0
- 2: C2-C3-O4-C5 77°; C3-O4-C5-N6 1°; O4-C5-C7-C8 160°; C5-C7-C8-C9 141° | 0.3
- 3: C2-C3-O4-C5 179°; C3-O4-C5-N6 2°; O4-C5-C7-C8 -139°; C5-C7-C8-C9 25°; hydrogen bond N6-H···O10 2.17 Å | 2.5
- 4: C2-C3-O4-C5 77°; C3-O4-C5-N6 5°; O4-C5-C7-C8 78°; C5-C7-C8-C9 -89° | 4.4
- 5: C2-C3-O4-C5 180°; C3-O4-C5-N6 0°; O4-C5-C7-C8 69°; C5-C7-C8-C9 -91° | 4.5

18
N#CCOC(=N)C[C@@H]1CO1 conformer 1, 0.0 kJ/mol
N -3.296 -1.899 -3.284
C -2.506 -1.171 -2.858
C -1.506 -0.226 -2.359
O -1.102 -0.680 -1.074
C -0.178 0.111 -0.476
N 0.279 1.129 -1.070
C 0.133 -0.409 0.902
C 1.456 0.075 1.409
C 1.646 0.459 2.804
O 1.512 1.456 1.788
H -1.931 0.774 -2.297
H -0.656 -0.186 -3.039
H 0.933 1.627 -0.477
H -0.664 -0.090 1.575
H 0.116 -1.499 0.872
H 2.326 -0.253 0.851
H 2.630 0.391 3.247
H 0.808 0.391 3.487

18
N#CCOC(=N)C[C@@H]1CO1 conformer 2, 0.3 kJ/mol
N -4.027 0.313 1.246
C -3.120 -0.378 1.435
C -1.998 -1.299 1.662
O -1.125 -1.337 0.544
C -0.284 -0.273 0.434
N -0.297 0.647 1.297
C 0.581 -0.426 -0.787
C 1.174 0.877 -1.230
C 2.543 0.967 -1.728
O 2.222 1.398 -0.403
H -2.385 -2.308 1.771
H -1.465 -0.993 2.559
H 0.409 1.346 1.093
H -0.024 -0.855 -1.587
H 1.375 -1.140 -0.561
H 0.465 1.631 -1.554
H 2.810 1.761 -2.412
H 3.145 0.069 -1.779

18
N#CCOC(=N)C[C@@H]1CO1 conformer 3, 2.5 kJ/mol
N 0.644 -4.340 1.961
C 0.834 -3.414 1.298
C 1.104 -2.265 0.432
O 0.311 -1.185 0.907
C 0.482 -0.032 0.210
N 1.264 0.009 -0.782
C -0.340 1.069 0.823
C -1.043 1.976 -0.154
C -1.418 1.586 -1.510
O -0.297 2.455 -1.274
H 2.162 -2.009 0.465
H 0.852 -2.505 -0.599
H 1.262 0.944 -1.178
H 0.321 1.674 1.448
H -1.081 0.624 1.486
H -1.640 2.746 0.323
H -2.264 2.063 -1.984
H -1.153 0.602 -1.873

18
N#CCOC(=N)C[C@@H]1CO1 conformer 4, 4.4 kJ/mol
N 0.566 -2.677 -2.201
C 0.904 -2.378 -1.137
C 1.378 -1.973 0.193
O 0.971 -0.647 0.496
C -0.332 -0.511 0.861
N -1.066 -1.531 0.999
C -0.683 0.942 0.992
C -0.890 1.557 -0.369
C 0.224 2.143 -1.105
O -0.738 2.970 -0.437
H 2.464 -1.957 0.194
H 1.004 -2.674 0.935
H -2.004 -1.264 1.274
H -1.589 1.041 1.588
H 0.126 1.471 1.494
H -1.732 1.171 -0.935
H 0.188 2.182 -2.185
H 1.208 2.134 -0.655

N#CCOC(=N)CCO:

- 1: C2-C3-O4-C5 73°; C3-O4-C5-N6 7°; O4-C5-C7-C8 80°; C5-C7-C8-O9 63°; C7-C8-O9-H17 -75° | 0.0
- 2: C2-C3-O4-C5 77°; C3-O4-C5-N6 0°; O4-C5-C7-C8 157°; C5-C7-C8-O9 67°; C7-C8-O9-H17 178°; hydrogen bond N6-H···O9 2.19 Å | 2.4
- 3: C2-C3-O4-C5 -180°; C3-O4-C5-N6 -2°; O4-C5-C7-C8 157°; C5-C7-C8-O9 66°; C7-C8-O9-H17 178°; hydrogen bond N6-H···O9 2.18 Å | 2.5
- 4: C2-C3-O4-C5 179°; C3-O4-C5-N6 0°; O4-C5-C7-C8 50°; C5-C7-C8-O9 -78°; C7-C8-O9-H17 59° | 3.9
- 5: C2-C3-O4-C5 75°; C3-O4-C5-N6 2°; O4-C5-C7-C8 -85°; C5-C7-C8-O9 -64°; C7-C8-O9-H17 65° | 4.1

17
N#CCOC(=N)CCO conformer 1, 0.0 kJ/mol
N 0.739 -3.137 -0.224
C 0.064 -2.423 -0.832
C -0.829 -1.501 -1.551
O -1.087 -0.351 -0.760
C -0.042 0.517 -0.653
N 1.004 0.337 -1.342
C -0.307 1.529 0.415
C -0.016 0.916 1.786
O 1.344 0.560 1.930
H -0.373 -1.230 -2.500
H -1.791 -1.979 -1.709
H 1.689 1.054 -1.133
H 0.336 2.393 0.263
H -1.350 1.843 0.372
H -0.220 1.655 2.557
H -0.670 0.058 1.954
H 1.510 -0.242 1.428

17
N#CCOC(=N)CCO conformer 2, 2.4 kJ/mol
N 2.627 1.727 -2.352
C 1.616 1.172 -2.419
C 0.351 0.435 -2.554
O 0.194 -0.526 -1.525
C -0.182 -0.017 -0.317
N -0.361 1.224 -0.175
C -0.330 -1.132 0.681
C -0.207 -0.686 2.121
O -1.321 0.147 2.428
H -0.472 1.147 -2.549
H 0.368 -0.125 -3.484
H -0.679 1.422 0.768
H -1.301 -1.607 0.528
H 0.431 -1.881 0.467
H -0.199 -1.566 2.767
H 0.730 -0.142 2.264
H -1.265 0.406 3.349

17
N#CCOC(=N)CCO conformer 3, 2.5 kJ/mol
N 4.065 -2.225 -1.135
C 3.313 -1.561 -0.564
C 2.392 -0.712 0.193
O 1.157 -0.699 -0.509
C 0.200 0.066 0.078
N 0.432 0.653 1.173
C -1.040 0.070 -0.772
C -2.307 0.403 -0.017
O -2.227 1.756 0.420
H 2.259 -1.106 1.199
H 2.795 0.296 0.281
H -0.374 1.209 1.441
H -0.900 0.787 -1.583
H -1.139 -0.914 -1.230
H -2.421 -0.270 0.837
H -3.163 0.266 -0.680
H -3.043 1.982 0.867

17
N#CCOC(=N)CCO conformer 4, 3.9 kJ/mol
N 2.003 -1.647 3.128
C 1.625 -0.750 2.506
C 1.152 0.404 1.741
O 0.598 -0.097 0.529
C 0.086 0.861 -0.290
N 0.130 2.074 0.068
C -0.476 0.254 -1.541
C -1.428 -0.912 -1.278
O -0.763 -2.111 -0.953
H 1.976 1.083 1.531
H 0.401 0.951 2.308
H -0.291 2.667 -0.638
H 0.347 -0.111 -2.159
H -0.993 1.039 -2.092
H -1.985 -1.118 -2.190
H -2.150 -0.636 -0.502
H -0.234 -1.950 -0.168